Bond lengths and angles of COCCC(=C=O)C(F)F, computed (isolated molecules, atoms numbered as in the SMILES, hydrogens last)

bond: length (Å)
C1-O2: 1.411
O2-C3: 1.411
C3-C4: 1.510
C4-C5: 1.509
C5=C6: 1.322
C6=O7: 1.159
C5-C8: 1.482
C8-F9: 1.367
C8-F10: 1.365

angle: value (degrees)
C1-O2-C3: 112.4
O2-C3-C4: 106.9
C3-C4-C5: 111.7
C4-C5-C6: 124.4
C4-C5-C8: 119.6
C6-C5-C8: 116.0
C5-C6-O7: 174.8
C5-C8-F9: 110.7
C5-C8-F10: 110.6
F9-C8-F10: 105.1